Computed reaction enthalpies from bond strengths (isolated molecules, 298.15 K, bond dissociation enthalpies in kcal/mol, ±0.4 kcal/mol)

Nc1n[nH]cc1Cl + hydrogen ([H][H]) → hydrogen chloride (Cl) + Nc1cc[nH]n1: ΔH -17.5 kcal/mol
  broken: Cl-C in Nc1n[nH]cc1Cl 102.2, H-H in hydrogen ([H][H]) 104.1
  formed: Cl-H in hydrogen chloride (Cl) 103.0, C-H in Nc1cc[nH]n1 120.8